## Bonds broken and formed (computed, gas phase, 298.15 K, bond dissociation enthalpies in kcal/mol, from a machine-learned potential, ±0.5 kcal/mol)

CS(=O)(=O)C=CBr + Br (hydrogen bromide) -> BrBr (bromine) + C=CS(C)(=O)=O: ΔH 9.3 kcal/mol
  broken: Br-C in CS(=O)(=O)C=CBr 79.1, Br-H in Br (hydrogen bromide) 87.2
  formed: Br-Br in BrBr (bromine) 46.0, C-H in C=CS(C)(=O)=O 111.0